One bond to hydrogen stretched or pressed: computed positions (pm) and forces (nN, ±0.014); atoms in the order of the SMILES, hydrogens last

molecule	bond	relaxed length (pm)	length (pm)	force on H, away from its neighbour (nN)	energy above the relaxed shape (zJ)
C=CCSSCC(=C)C	C8–H17	108.2	95.2	10.633	61
CC(=O)c1cccnc1C1CCC1	C13–H25	108.8	119.7	-4.220	26

**C=CCSSCC(=C)C**

Positions:
C1 67.9 -276.1 49.4
C2 -9.8 -266.3 -58.3
C3 -15.7 -145.0 -144.2
S4 -180.7 -66.1 -142.2
S5 -204.7 -6.7 49.9
C6 -140.0 164.3 47.6
C7 8.2 171.8 29.3
C8 60.1 219.2 -84.2
C9 92.2 122.7 143.1
H10 68.5 -365.1 110.6
H11 133.2 -194.9 78.6
H12 -75.6 -347.9 -85.6
H13 59.0 -71.2 -115.9
H14 -2.3 -169.9 -249.7
H15 -193.1 219.3 -29.7
H16 -169.5 203.6 145.3
H17 154.3 223.9 -97.2
H18 -3.4 253.7 -164.7
H19 73.9 182.3 232.7
H20 198.3 128.2 119.3
H21 66.6 19.5 167.7

Forces:
C1 0.033 0.009 0.034
C2 -0.052 -0.015 -0.053
C3 0.005 0.001 0.020
S4 0.003 -0.002 -0.036
S5 -0.011 0.002 0.034
C6 0.003 -0.018 0.099
C7 -0.304 0.049 -0.042
C8 -10.140 -0.493 1.344
C9 0.080 0.003 -0.052
H10 -0.001 -0.004 -0.008
H11 0.007 -0.003 0.004
H12 0.007 0.007 0.011
H13 0.000 -0.003 -0.004
H14 0.010 -0.002 0.002
H15 0.014 0.000 -0.021
H16 -0.009 -0.016 -0.014
H17 10.523 0.520 -1.437
H18 -0.137 -0.030 0.081
H19 0.002 0.015 0.015
H20 -0.028 -0.016 0.020
H21 -0.003 -0.003 0.003

**CC(=O)c1cccnc1C1CCC1**

Positions:
C1 -297.2 43.7 178.0
C2 -178.7 65.9 86.7
O3 -147.0 178.5 54.1
C4 -105.4 -54.2 36.6
C5 -171.5 -176.8 32.0
C6 -107.9 -287.8 -21.0
C7 22.0 -271.6 -66.6
N8 88.8 -156.4 -59.8
C9 28.2 -48.4 -9.3
C10 110.5 76.6 -5.7
C11 115.5 163.2 -134.6
C12 263.4 193.1 -102.2
C13 264.3 66.7 -13.4
H14 -382.1 6.6 120.4
H15 -324.5 139.1 222.1
H16 -275.2 -29.2 255.7
H17 -273.1 -185.1 68.1
H18 -157.3 -383.6 -27.4
H19 75.9 -354.9 -110.1
H20 80.1 139.9 77.3
H21 106.8 99.6 -222.7
H22 44.9 245.6 -141.0
H23 333.5 197.0 -185.2
H24 272.9 283.8 -42.8
H25 324.5 70.5 90.0
H26 293.8 -21.4 -69.8

Forces:
C1 -0.017 0.029 0.002
C2 -0.032 0.007 0.019
O3 0.028 0.025 -0.016
C4 0.019 -0.025 -0.006
C5 -0.032 0.023 0.014
C6 0.008 -0.029 -0.033
C7 0.002 -0.042 0.008
N8 0.016 -0.024 -0.031
C9 -0.032 0.017 0.029
C10 0.002 0.045 0.105
C11 0.071 -0.103 0.043
C12 0.045 0.030 0.076
C13 1.877 0.208 3.312
H14 0.000 -0.004 0.003
H15 0.012 -0.028 -0.014
H16 0.005 -0.002 0.011
H17 0.018 -0.001 -0.004
H18 0.017 0.013 0.004
H19 -0.008 0.029 0.012
H20 0.007 -0.013 -0.022
H21 -0.007 0.017 -0.010
H22 -0.007 0.009 0.009
H23 0.018 -0.006 0.015
H24 -0.005 0.006 -0.014
H25 -2.094 -0.186 -3.660
H26 0.085 0.004 0.147